Tautomers (computed, gas phase, 298.15 K, from a machine-learned potential, ±0.9 kcal/mol)

{"tautomer_a": "OCN=C(O)c1nnns1", "tautomer_b": "O=C(NCO)c1nnns1", "delta_h_a_to_b_kcal_per_mol": -15.2, "delta_g_a_to_b_kcal_per_mol": -15.5}
{"tautomer_a": "O=C(OCN=C(O)Nc1cc[nH]n1)n1cnnc1CCO", "tautomer_b": "O=C(NCOC(=O)n1cnnc1CCO)Nc1ccn[nH]1", "delta_h_a_to_b_kcal_per_mol": -13.0, "delta_g_a_to_b_kcal_per_mol": -12.4}
{"tautomer_a": "O=C(OCNC(O)=NC1=NN=CC1)n1cnnc1CCO", "tautomer_b": "O=C(NCOC(=O)n1cnnc1CCO)Nc1ccn[nH]1", "delta_h_a_to_b_kcal_per_mol": -20.7, "delta_g_a_to_b_kcal_per_mol": -20.4}
{"tautomer_a": "O=C(NCOC(=O)n1cnnc1CCO)NC1=NN=CC1", "tautomer_b": "O=C(NCOC(=O)n1cnnc1CCO)Nc1ccn[nH]1", "delta_h_a_to_b_kcal_per_mol": -11.7, "delta_g_a_to_b_kcal_per_mol": -11.7}
{"tautomer_a": "O=C(N=c1cc[nH][nH]1)NCOC(=O)n1cnnc1CCO", "tautomer_b": "O=C(NCOC(=O)n1cnnc1CCO)Nc1ccn[nH]1", "delta_h_a_to_b_kcal_per_mol": -11.7, "delta_g_a_to_b_kcal_per_mol": -11.3}
{"tautomer_a": "OC(=NCc1cc[nH]c1)C1CCCCCC1", "tautomer_b": "O=C(NCc1cc[nH]c1)C1CCCCCC1", "delta_h_a_to_b_kcal_per_mol": -14.3, "delta_g_a_to_b_kcal_per_mol": -14.7}
{"tautomer_a": "OC(NCc1cc[nH]c1)=C1CCCCCC1", "tautomer_b": "O=C(NCc1cc[nH]c1)C1CCCCCC1", "delta_h_a_to_b_kcal_per_mol": -23.5, "delta_g_a_to_b_kcal_per_mol": -23.4}